Conformers, calculated (gas phase, atoms numbered as in the SMILES, hydrogens last, machine-learned potential, ±0.1 kcal/mol)

**CC(=O)CC(=O)[C@@H](O)CC(C)=O**

conformer: shape, relative energy (kcal/mol)
- 1: C1-C2-C4-C5 -92°; C2-C4-C5-O6 105°; C4-C5-C7-O8 10°; C5-C7-O8-H19 41°; C5-C7-C9-C10 -59°; hydrogen bond O8-H···O3 1.92 Å, 0.00
- 2: C1-C2-C4-C5 -151°; C2-C4-C5-O6 -125°; C4-C5-C7-O8 23°; C5-C7-O8-H19 -174°; C5-C7-C9-C10 177°; hydrogen bond O8-H···O12 2.05 Å, 0.53
- 3: C1-C2-C4-C5 89°; C2-C4-C5-O6 -76°; C4-C5-C7-O8 179°; C5-C7-O8-H19 -1°; C5-C7-C9-C10 86°; hydrogen bond O8-H···O6 1.98 Å, 0.66
- 4: C1-C2-C4-C5 -158°; C2-C4-C5-O6 129°; C4-C5-C7-O8 -170°; C5-C7-O8-H19 -12°; C5-C7-C9-C10 -61°; hydrogen bond O8-H···O6 1.97 Å, 1.37

**CC(=O)CC(=O)[C@@H](O)CO**

- 1: C1-C2-C4-C5 161°; C2-C4-C5-O6 112°; C4-C5-C7-O8 3°; C5-C7-O8-H17 105°; C5-C7-C9-O10 -86°; hydrogen bond O8-H···O10 2.04 Å; hydrogen bond O10-H···O3 1.99 Å, 0.00
- 2: C1-C2-C4-C5 88°; C2-C4-C5-O6 -72°; C4-C5-C7-O8 177°; C5-C7-O8-H17 3°; C5-C7-C9-O10 73°; hydrogen bond O8-H···O6 2.01 Å; hydrogen bond O10-H···O3 1.92 Å, 0.25
- 3: C1-C2-C4-C5 80°; C2-C4-C5-O6 -74°; C4-C5-C7-O8 175°; C5-C7-O8-H17 8°; C5-C7-C9-O10 -178°; hydrogen bond O8-H···O6 2.02 Å, 2.11
- 4: C1-C2-C4-C5 63°; C2-C4-C5-O6 15°; C4-C5-C7-O8 -172°; C5-C7-O8-H17 -11°; C5-C7-C9-O10 -55°; hydrogen bond O8-H···O6 1.99 Å, 2.17
- 5: C1-C2-C4-C5 177°; C2-C4-C5-O6 -105°; C4-C5-C7-O8 63°; C5-C7-O8-H17 86°; C5-C7-C9-O10 -67°; hydrogen bond O8-H···O10 2.21 Å; hydrogen bond O10-H···O6 2.19 Å, 2.24

**CC(=O)CC(=O)[C@@H](O)Cl**

- 1: C1-C2-C4-C5 -169°; C2-C4-C5-O6 108°; C4-C5-C7-O8 169°; C5-C7-O8-H16 21°; hydrogen bond O8-H···O6 2.05 Å, 0.00
- 2: C1-C2-C4-C5 -106°; C2-C4-C5-O6 97°; C4-C5-C7-O8 164°; C5-C7-O8-H16 24°; hydrogen bond O8-H···O6 2.08 Å, 0.39
- 3: C1-C2-C4-C5 -132°; C2-C4-C5-O6 103°; C4-C5-C7-O8 167°; C5-C7-O8-H16 24°; hydrogen bond O8-H···O6 2.08 Å, 0.41

**CC(=O)CC(=O)[C@@H](O)N(C)C**

- 1: C1-C2-C4-C5 136°; C2-C4-C5-O6 151°; C4-C5-C7-O8 -170°; C5-C7-O8-H18 -3°; C5-C7-N9-C10 -70°; hydrogen bond O8-H···O6 2.02 Å, 0.00
- 2: C1-C2-C4-C5 -131°; C2-C4-C5-O6 -101°; C4-C5-C7-O8 175°; C5-C7-O8-H18 9°; C5-C7-N9-C10 -72°; hydrogen bond O8-H···O6 2.03 Å, 0.37
- 3: C1-C2-C4-C5 176°; C2-C4-C5-O6 115°; C4-C5-C7-O8 -175°; C5-C7-O8-H18 -1°; C5-C7-N9-C10 -66°; hydrogen bond O8-H···O6 2.00 Å, 0.47

**CC(=O)CC(=O)[C@@H](O)[SiH3]**

- 1: C1-C2-C4-C5 -87°; C2-C4-C5-O6 83°; C4-C5-C7-O8 168°; C5-C7-O8-H16 5°; hydrogen bond O8-H···O6 2.02 Å, 0.00
- 2: C1-C2-C4-C5 -90°; C2-C4-C5-O6 87°; C4-C5-C7-O8 169°; C5-C7-O8-H16 4°; hydrogen bond O8-H···O6 2.02 Å, 0.02
- 3: C1-C2-C4-C5 123°; C2-C4-C5-O6 -98°; C4-C5-C7-O8 -8°; C5-C7-O8-H16 -55°; hydrogen bond O8-H···O3 1.90 Å, 0.12
- 4: C1-C2-C4-C5 131°; C2-C4-C5-O6 -100°; C4-C5-C7-O8 -8°; C5-C7-O8-H16 -57°; hydrogen bond O8-H···O3 1.90 Å, 0.15

**CC(=O)CC(=O)[C@@H](O)c1ccc(C)cc1**

- 1: C1-C2-C4-C5 165°; C2-C4-C5-O6 127°; C4-C5-C7-O8 -169°; C5-C7-O8-H22 -12°; C5-C7-C9-C10 99°; hydrogen bond O8-H···O6 1.99 Å, 0.00
- 2: C1-C2-C4-C5 -91°; C2-C4-C5-O6 96°; C4-C5-C7-O8 175°; C5-C7-O8-H22 -1°; C5-C7-C9-C10 -82°; hydrogen bond O8-H···O6 1.98 Å, 0.06
- 3: C1-C2-C4-C5 -168°; C2-C4-C5-O6 116°; C4-C5-C7-O8 -172°; C5-C7-O8-H22 -11°; C5-C7-C9-C10 99°; hydrogen bond O8-H···O6 1.98 Å, 0.27
- 4: C1-C2-C4-C5 138°; C2-C4-C5-O6 -91°; C4-C5-C7-O8 -27°; C5-C7-O8-H22 -47°; C5-C7-C9-C10 66°; hydrogen bond O8-H···O3 1.91 Å, 0.33
- 5: C1-C2-C4-C5 -78°; C2-C4-C5-O6 31°; C4-C5-C7-O8 -177°; C5-C7-O8-H22 -7°; C5-C7-C9-C10 -73°; hydrogen bond O8-H···O6 1.99 Å, 0.78